Computed proton affinities (gas phase, 298.15 K, from a machine-learned potential, ±2 kJ/mol)

N=C(O)COc1ccccc1

ion formed: atom, proton affinity (kJ/mol)
[NH2+]=C(O)COc1ccccc1: N, 923
N=C([OH2+])COc1ccccc1: O, 748

CS(=O)(=O)C(CBr)CCO

CS(=O)(=[OH+])C(CBr)CCO: O, 864
CS(=O)(=O)C(CBr)CC[OH2+]: O, 854

C=CCOCC=CCC(C)=O

C=CCOCC=CCC(C)=[OH+]: O, 911
C=CC[OH+]CC=CCC(C)=O: O, 876

Brc1cccnc1C1CC1

Brc1ccc[nH+]c1C1CC1: N, 931

CC(=O)OCC(=O)N(C)CCc1ccccc1

CC(=O)OCC(=[OH+])N(C)CCc1ccccc1: O, 952

CC(=O)COC(=O)C(O)CN

CC(=O)COC(=O)C(O)C[NH3+]: N, 972